A distorted molecule, computed positions (Å) and forces (eV/Å, ±0.009). Atoms in the order of the SMILES, hydrogens last

FC(F)(F)c1ncccn1

Energy above the relaxed shape: 0.199 eV

Positions:
F1 -0.764 -2.104 -1.974
C2 -0.410 -0.811 -1.986
F3 0.646 -0.704 -2.764
F4 -1.404 -0.167 -2.589
C5 -0.145 -0.278 -0.613
N6 -0.388 1.049 -0.451
C7 -0.110 1.544 0.741
C8 0.371 0.707 1.833
C9 0.586 -0.576 1.497
N10 0.311 -1.108 0.281
H11 -0.341 2.574 0.902
H12 0.607 1.118 2.789
H13 0.965 -1.311 2.235

Forces:
F1 0.219 0.182 0.327
C2 -1.064 -0.870 -0.764
F3 0.835 0.154 -0.249
F4 -0.145 0.314 0.120
C5 -0.153 1.217 0.677
N6 0.277 -0.343 -0.102
C7 0.167 -1.658 1.364
C8 -0.627 2.320 -2.063
C9 0.361 -2.446 0.492
N10 0.307 -0.095 0.328
H11 0.055 0.523 0.027
H12 -0.005 0.106 0.370
H13 -0.225 0.596 -0.528